**Computed electron affinities of radicals (isolated molecules, 298.15 K, machine-learned potential, ±3 kJ/mol)**

{"radical": "[CH2]C(=O)NC1CCC(SC)C(C(C)=O)C1", "anion": "[CH2-]C(=O)NC1CCC(SC)C(C(C)=O)C1", "electron_affinity_kj_per_mol": 177.6}
{"radical": "CSC1CCC(NC(C)=O)C[C]1C(C)=O", "anion": "CSC1CCC(NC(C)=O)C[C-]1C(C)=O", "electron_affinity_kj_per_mol": 207.4}
{"radical": "[CH2]C(=O)C1CC(NC(C)=O)CCC1SC", "anion": "[CH2-]C(=O)C1CC(NC(C)=O)CCC1SC", "electron_affinity_kj_per_mol": 265.2}
{"radical": "[O]Cc1nc2ccc(-c3ccccc3)cc2[nH]1", "anion": "[O-]Cc1nc2ccc(-c3ccccc3)cc2[nH]1", "electron_affinity_kj_per_mol": 274.7}
{"radical": "CSC1CCC([N]C(C)=O)CC1C(C)=O", "anion": "CSC1CCC([N-]C(C)=O)CC1C(C)=O", "electron_affinity_kj_per_mol": 290.2}
{"radical": "OCC1=Nc2ccc(-c3ccccc3)cc2[N]1", "anion": "OCc1nc2ccc(-c3ccccc3)cc2[n-]1", "electron_affinity_kj_per_mol": 336.7}